Geometry (computed, isolated molecules, Å, at the energy minimum)

**CN(C1CCCCC1)[C@@]1(N)NCC[C@H]1CO, C12H25N3O**

41
C12H25N3O
C 0.7565 0.3343 1.8238
N 0.0437 0.2207 0.5638
C -0.1290 -1.1766 0.1182
C -1.4053 -1.7584 0.7232
C -1.6929 -3.1553 0.1802
C -0.5129 -4.0930 0.4074
C 0.7636 -3.5075 -0.1852
C 1.0469 -2.1223 0.3910
C 0.5422 1.1417 -0.4540
N 1.9116 0.9435 -0.9226
N -0.2894 1.0359 -1.6506
C -0.1074 2.3059 -2.3809
C 0.4708 3.3380 -1.3834
C 0.4236 2.6231 -0.0279
C -0.8814 2.9274 0.6868
O -0.8541 4.3095 1.0355
H 0.2922 -0.3192 2.5606
H 1.8179 0.0605 1.7605
H 0.6979 1.3519 2.2028
H -0.2687 -1.1328 -0.9635
H -2.2346 -1.0824 0.5106
H -1.3024 -1.8043 1.8126
H -2.5961 -3.5594 0.6398
H -1.8888 -3.0842 -0.8941
H -0.3718 -4.2409 1.4824
H -0.7177 -5.0739 -0.0241
H 0.6559 -3.4327 -1.2716
H 1.6095 -4.1701 0.0045
H 1.9713 -1.7204 -0.0268
H 1.2019 -2.2198 1.4691
H 2.5662 0.9488 -0.1515
H 1.9759 0.0528 -1.3980
H -1.2479 0.9688 -1.3298
H -1.0657 2.6157 -2.7948
H 0.5777 2.1505 -3.2109
H -0.1037 4.2613 -1.3510
H 1.4952 3.5825 -1.6488
H 1.2512 2.9310 0.6132
H -1.0059 2.3094 1.5750
H -1.7252 2.7214 0.0190
H -1.6709 4.5187 1.4896

Rotational constants (GHz): 1.031, 0.298, 0.282

**CN(C1CCCCC1)[C@@H]1C[C@H]1NCc1c[nH]nn1, C13H23N5**

41
C13H23N5
C -3.1623 0.3250 0.6161
N -1.7683 0.7402 0.6516
C -1.2029 0.8665 -0.6991
C -0.9565 -0.4523 -1.4380
C -0.5330 -0.1836 -2.8811
C 0.7056 0.7043 -2.9402
C 0.4963 1.9944 -2.1537
C 0.0692 1.7045 -0.7166
C -1.0313 -0.0817 1.5647
C -1.2500 0.2139 3.0235
C 0.0666 0.5366 2.3856
N 1.1780 -0.2839 2.7825
C 2.3284 -0.2131 1.8886
C 2.2141 -1.2076 0.7799
C 1.6047 -2.4367 0.7746
N 1.8399 -2.9078 -0.4689
N 2.5483 -2.0404 -1.2022
N 2.7774 -1.0049 -0.4428
H -3.5768 0.3729 1.6213
H -3.3050 -0.6991 0.2434
H -3.7264 1.0025 -0.0235
H -1.9586 1.4236 -1.2653
H -1.8533 -1.0757 -1.4200
H -0.1617 -1.0038 -0.9267
H -1.3587 0.3071 -3.4067
H -0.3447 -1.1262 -3.3982
H 0.9533 0.9324 -3.9783
H 1.5546 0.1629 -2.5178
H 1.4117 2.5876 -2.1570
H -0.2758 2.5987 -2.6412
H 0.8722 1.1612 -0.2133
H -0.1034 2.6310 -0.1664
H -0.8918 -1.1318 1.3142
H -1.9066 1.0394 3.2522
H -1.2630 -0.6186 3.7105
H 0.2625 1.5845 2.1776
H 1.4591 -0.0230 3.7171
H 2.4703 0.7804 1.4481
H 3.2242 -0.4332 2.4711
H 1.0450 -2.9713 1.5181
H 1.5486 -3.7748 -0.8836

Rotational constants (GHz): 0.465, 0.439, 0.293

**CN(C1CCCCC1)[C@@H]1C[C@@H]2CSCC[C@@H]2N1, C14H26N2S**

43
C14H26N2S
C 2.6229 -0.6183 0.3871
N 1.1920 -0.3624 0.3445
C 0.5719 -0.7530 -0.9279
C 0.5920 -2.2662 -1.1150
C -0.2289 -2.6632 -2.3392
C 0.2857 -1.9648 -3.5938
C 0.3073 -0.4517 -3.4065
C 1.1290 -0.0643 -2.1791
C 0.9503 1.0419 0.7114
C 1.0975 1.2492 2.2339
C -0.3416 1.3730 2.7439
C -0.9521 -0.0069 2.9684
S -2.7330 0.0471 3.2571
C -3.1552 0.8176 1.6801
C -2.5028 2.1823 1.5375
C -0.9817 2.1409 1.5870
N -0.4222 1.4468 0.4261
H 2.8265 -1.6603 0.1567
H 3.1939 0.0125 -0.3103
H 3.0025 -0.4232 1.3882
H -0.4749 -0.4595 -0.8316
H 1.6177 -2.6187 -1.2566
H 0.2053 -2.7420 -0.2126
H -1.2746 -2.3860 -2.1762
H -0.2050 -3.7457 -2.4716
H 1.3019 -2.3119 -3.8047
H -0.3261 -2.2314 -4.4568
H 0.7042 0.0367 -4.2980
H -0.7185 -0.0923 -3.2774
H 1.1268 1.0218 -2.0531
H 2.1695 -0.3626 -2.3371
H 1.6672 1.6852 0.1730
H 1.6348 0.4273 2.7021
H 1.6422 2.1731 2.4331
H -0.4050 1.9487 3.6676
H -0.5079 -0.4679 3.8507
H -0.7479 -0.6538 2.1149
H -4.2403 0.9026 1.6572
H -2.8439 0.1536 0.8735
H -2.8620 2.8356 2.3348
H -2.8054 2.6336 0.5870
H -0.6209 3.1784 1.6485
H -0.4909 1.9981 -0.4167

Rotational constants (GHz): 0.696, 0.257, 0.235

**CN(C1CCCCC1)[C@@H]1C[C@H]2CSCC[C@H]2N1, C14H26N2S**

43
C14H26N2S
C -0.1909 2.4662 -0.9776
N -0.1182 1.0429 -1.2656
C 1.2377 0.6334 -1.6461
C 1.2232 -0.6123 -2.5273
C 2.6240 -0.9377 -3.0402
C 3.6127 -1.1020 -1.8910
C 3.6226 0.1359 -1.0010
C 2.2203 0.4460 -0.4844
C -0.7370 0.2164 -0.2441
C -2.2630 0.2032 -0.3459
C -2.7423 -0.1718 1.0524
C -2.7229 -1.6709 1.3027
S -3.3925 -2.0816 2.9412
C -2.7738 -0.6505 3.8802
C -1.4739 -0.1294 3.2910
C -1.7126 0.5497 1.9450
N -0.4825 0.6375 1.1481
H 0.0909 3.0186 -1.8734
H -1.2109 2.7452 -0.7202
H 0.4509 2.7759 -0.1467
H 1.6218 1.4518 -2.2653
H 0.8468 -1.4668 -1.9563
H 0.5316 -0.4496 -3.3544
H 2.5986 -1.8406 -3.6519
H 2.9640 -0.1256 -3.6899
H 4.6137 -1.3009 -2.2767
H 3.3248 -1.9710 -1.2911
H 4.3108 -0.0003 -0.1653
H 3.9904 0.9904 -1.5773
H 2.2269 1.3318 0.1522
H 1.8850 -0.3945 0.1339
H -0.3666 -0.7981 -0.4084
H -2.6004 -0.4807 -1.1230
H -2.6179 1.2011 -0.6058
H -3.7517 0.1952 1.2446
H -1.7104 -2.0672 1.2062
H -3.3556 -2.1939 0.5868
H -3.5293 0.1359 3.8951
H -2.6337 -1.0020 4.9002
H -1.0030 0.5744 3.9795
H -0.7847 -0.9689 3.1634
H -2.0864 1.5617 2.1381
H 0.2632 0.1032 1.5686

Rotational constants (GHz): 0.856, 0.201, 0.195

**CN(C1CCCCC1)[C@@H]1CCCN1, C11H22N2**

35
C11H22N2
C 0.9044 -0.3668 -2.0891
N 0.3065 -0.7057 -0.8015
C 0.7331 0.1717 0.2957
C 0.3410 1.6474 0.1584
C 0.7243 2.4182 1.4199
C 2.2124 2.2810 1.7222
C 2.6179 0.8140 1.8185
C 2.2322 0.0560 0.5515
C -1.1328 -0.8096 -0.9297
C -1.8830 -1.0810 0.3784
C -3.1945 -1.7311 -0.0925
C -2.9025 -2.1597 -1.5537
N -1.4742 -1.9410 -1.7951
H 0.5666 -1.0872 -2.8272
H 1.9877 -0.4207 -2.0228
H 0.6226 0.6350 -2.4410
H 0.2402 -0.2102 1.1936
H 0.8529 2.0862 -0.7025
H -0.7316 1.7406 -0.0247
H 0.1503 2.0252 2.2651
H 0.4524 3.4697 1.3168
H 2.7855 2.7582 0.9214
H 2.4613 2.8052 2.6461
H 3.6910 0.7275 1.9944
H 2.1180 0.3576 2.6782
H 2.7893 0.4781 -0.2888
H 2.5012 -0.9986 0.6255
H -1.5673 0.0863 -1.4083
H -2.0516 -0.1878 0.9786
H -1.2908 -1.7835 0.9681
H -4.0230 -1.0256 -0.0530
H -3.4616 -2.5804 0.5335
H -3.4706 -1.5403 -2.2482
H -3.1585 -3.1973 -1.7554
H -0.9488 -2.7317 -1.4326

Rotational constants (GHz): 1.670, 0.431, 0.392

**CN(C1CCCCC1)[C@@H]1CNCO1, C10H20N2O**

33
C10H20N2O
C 0.4197 1.7533 1.7489
N 0.8515 1.0377 0.5567
C -0.2410 0.3748 -0.1683
C -1.2384 -0.3885 0.7096
C -2.2776 -1.1004 -0.1523
C -3.0166 -0.1111 -1.0463
C -2.0365 0.6751 -1.9096
C -0.9778 1.3722 -1.0595
C 2.0222 0.2495 0.7962
C 2.7593 -0.1831 -0.4889
N 3.1002 -1.5950 -0.3044
C 2.0686 -2.0509 0.5972
O 1.8010 -0.9885 1.5083
H 1.2404 2.3751 2.1036
H -0.4121 2.4106 1.5033
H 0.1108 1.0919 2.5649
H 0.2199 -0.3589 -0.8346
H -0.7052 -1.0926 1.3478
H -1.7556 0.3165 1.3669
H -1.7803 -1.8487 -0.7781
H -2.9821 -1.6395 0.4828
H -3.5804 0.5850 -0.4177
H -3.7417 -0.6308 -1.6743
H -1.5407 -0.0131 -2.6015
H -2.5674 1.4063 -2.5209
H -0.2518 1.8872 -1.6896
H -1.4571 2.1321 -0.4351
H 2.6712 0.8481 1.4356
H 2.1128 -0.0649 -1.3561
H 3.6518 0.4139 -0.6545
H 3.9858 -1.6524 0.1827
H 1.1665 -2.2865 0.0243
H 2.3808 -2.9243 1.1631

Rotational constants (GHz): 1.321, 0.523, 0.486